Isomers (calculated, isolated molecules, 298.15 K, from a machine-learned potential, ±0.2 kcal/mol)

C10H22N4O2S

| isomer | relative enthalpy (kcal/mol) |
| --- | --- |
| NS(=O)(=O)[C@@H]1CC[C@H](NC[C@H]2CCCN2)CN1 | 1.0 |
| NS(=O)(=O)[C@@H]1CC[C@@H](NC[C@@H]2CCCN2)CN1 | 0.2 |
| NS(=O)(=O)[C@@H]1CC[C@H](NC[C@@H]2CCCN2)CN1 | 0.1 |
| NS(=O)(=O)[C@@H]1CC[C@@H](NC[C@H]2CCCN2)CN1 | 0.0 |

C10H21N3O2

| isomer | relative enthalpy (kcal/mol) |
| --- | --- |
| CN[C@@H](O)C[C@@H]1COCN[C@@H]2NCC[C@H]12 | 3.4 |
| CN[C@@H](O)C[C@@H]1COCN[C@H]2NCC[C@H]12 | 1.2 |
| CN[C@@H](O)C[C@@H]1COCN[C@@H]2NCC[C@@H]12 | 0.1 |
| CN[C@@H](O)C[C@@H]1COCN[C@H]2NCC[C@@H]12 | 0.0 |

C12H19NOSi

| isomer | relative enthalpy (kcal/mol) |
| --- | --- |
| C=C[C@@H](N/C=C/c1ccco1)[Si](C)(C)C | 2.3 |
| C=C[C@@H](N/C=C\c1ccco1)[Si](C)(C)C | 0.0 |